Conformers, computed (isolated molecules, atoms numbered as in the SMILES, hydrogens last, from a machine-learned potential, ±0.4 kJ/mol)

COP(=O)(OC)OCC(=O)NCC(F)(F)F

conformer: shape | relative energy (kJ/mol)
1: C1-O2-P3-O4 179°; O2-P3-O5-C6 179°; O2-P3-O7-C8 -92°; P3-O7-C8-C9 -96°; O7-C8-C9-O10 -121°; hydrogen bond N11-H···O4 1.88 Å | 0.0
2: C1-O2-P3-O4 -56°; O2-P3-O5-C6 166°; O2-P3-O7-C8 -153°; P3-O7-C8-C9 94°; O7-C8-C9-O10 120°; hydrogen bond N11-H···O4 1.89 Å | 5.7
3: C1-O2-P3-O4 -179°; O2-P3-O5-C6 -176°; O2-P3-O7-C8 78°; P3-O7-C8-C9 97°; O7-C8-C9-O10 129°; hydrogen bond N11-H···O4 1.87 Å | 6.1
4: C1-O2-P3-O4 -39°; O2-P3-O5-C6 77°; O2-P3-O7-C8 57°; P3-O7-C8-C9 96°; O7-C8-C9-O10 -172° | 9.3
5: C1-O2-P3-O4 -53°; O2-P3-O5-C6 -166°; O2-P3-O7-C8 -52°; P3-O7-C8-C9 -168°; O7-C8-C9-O10 177° | 10.9

COc1ccc(CC(=O)NCB(O)O)cc1

1: C1-O2-C3-C4 180°; C5-C6-C7-C8 86°; C6-C7-C8-O9 -179°; C7-C8-N10-C11 -174°; C8-N10-C11-B12 -64°; hydrogen bond O13-H···O9 1.77 Å | 0.0
2: C1-O2-C3-C4 -180°; C5-C6-C7-C8 -108°; C6-C7-C8-O9 -108°; C7-C8-N10-C11 -174°; C8-N10-C11-B12 172° | 22.0
3: C1-O2-C3-C4 -1°; C5-C6-C7-C8 -119°; C6-C7-C8-O9 -87°; C7-C8-N10-C11 -174°; C8-N10-C11-B12 -39° | 22.8
4: C1-O2-C3-C4 180°; C5-C6-C7-C8 -89°; C6-C7-C8-O9 -179°; C7-C8-N10-C11 -174°; C8-N10-C11-B12 -61° | 26.5
5: C1-O2-C3-C4 -180°; C5-C6-C7-C8 -89°; C6-C7-C8-O9 175°; C7-C8-N10-C11 -179°; C8-N10-C11-B12 177° | 29.3

COc1ccc(CC(=O)NCC(C)=O)cc1

1: C1-O2-C3-C4 3°; C5-C6-C7-C8 -88°; C6-C7-C8-O9 -172°; C7-C8-N10-C11 178°; C8-N10-C11-C12 -175° | 0.0
2: C1-O2-C3-C4 178°; C5-C6-C7-C8 -85°; C6-C7-C8-O9 166°; C7-C8-N10-C11 -176°; C8-N10-C11-C12 170° | 0.0
3: C1-O2-C3-C4 -179°; C5-C6-C7-C8 111°; C6-C7-C8-O9 165°; C7-C8-N10-C11 167°; C8-N10-C11-C12 -76° | 2.6
4: C1-O2-C3-C4 -179°; C5-C6-C7-C8 -104°; C6-C7-C8-O9 -168°; C7-C8-N10-C11 -168°; C8-N10-C11-C12 76° | 2.6
5: C1-O2-C3-C4 179°; C5-C6-C7-C8 -118°; C6-C7-C8-O9 -85°; C7-C8-N10-C11 -174°; C8-N10-C11-C12 174° | 3.6